A distorted molecule: computed positions (pm), displacements from the relaxed shape (pm), forces (nN, ±0.014) and work on the way back, half of force times distance (zJ); atoms in the order of the SMILES, hydrogens last

# CO[SiH2]OCB(O)O

C1: at (-76.1, 255.2, 43.4); moved by (-4.5, -20.6, 7.3); force (0.489, 10.416, -7.246); work (135)
O2: at (-133.4, 182.3, -54.6); moved by (-1.2, -4.5, 1.8); force (-1.851, -4.653, -1.918); work (-10)
Si3: at (-50.1, 83.0, -157.4); moved by (-4.8, -4.0, -6.3); force (2.513, -2.170, 5.951); work (20)
O4: at (34.2, -44.5, -55.1); moved by (-6.0, -22.1, 9.7); force (3.202, 11.369, -7.763); work (173)
C5: at (-28.9, -131.5, 30.8); moved by (-2.5, -12.4, 12.3); force (2.493, -2.146, -7.198); work (34)
B6: at (89.5, -221.9, 71.9); moved by (7.4, -2.7, -3.0); force (0.122, 2.292, -1.050); work (1)
O7: at (217.4, -198.7, 35.3); moved by (5.3, 6.7, -3.4); force (-1.343, -14.778, 12.849); work (75)
O8: at (38.3, -306.3, 155.2); moved by (-5.0, 12.1, -4.0); force (5.025, -10.954, 8.242); work (95)
H9: at (-17.4, 223.1, 115.1); moved by (0.7, 2.0, 1.4); force (3.480, -5.061, 5.868); work (0)
H10: at (8.1, 319.9, -16.9); moved by (10.0, -23.2, -2.6); force (-2.604, -0.919, 2.347); work (5)
H11: at (-148.9, 328.7, 81.7); moved by (1.4, -6.1, -0.5); force (0.549, -0.691, -0.050); work (-3)
H12: at (56.0, 177.6, -209.9); moved by (-0.6, 16.5, 17.2); force (-0.598, -1.533, -0.337); work (15)
H13: at (-151.8, 12.2, -235.3); moved by (-7.1, -7.4, 0.5); force (0.230, 0.273, -0.560); work (2)
H14: at (-88.3, -161.2, -52.7); moved by (13.8, 11.6, -13.3); force (-3.706, -3.882, 1.857); work (60)
H15: at (-68.6, -74.7, 101.0); moved by (10.7, -6.2, 1.3); force (-4.076, 2.642, 5.794); work (26)
H16: at (223.5, -138.2, -20.1); moved by (3.1, -8.0, 0.7); force (1.256, 13.994, -12.605); work (58)
H17: at (113.2, -383.7, 208.8); moved by (-4.0, -10.6, 22.3); force (-5.179, 5.802, -4.180); work (67)

Sum of the work: 756 zJ. Energy above the relaxed shape: 781 zJ